Computed positions (Å) and forces (kcal/mol/Å, ±0.2), distorted molecules. Atoms in the order of the SMILES, hydrogens last

## O=CCC(=O)NO

Energy above the relaxed shape: 102.9 kcal/mol

{"atoms": ["O", "C", "C", "C", "O", "N", "O", "H", "H", "H", "H", "H"],
 "positions": [[-0.105, 0.236, -2.171], [-0.125, -0.7, -1.658], [-0.263, -1.248, -0.127], [0.173, -0.007, 0.765], [0.692, -0.36, 1.888], [-0.204, 1.336, 0.442], [0.258, 2.29, 1.406], [-0.291, -1.73, -2.402], [-1.008, -1.575, 0.111], [0.629, -2.001, 0.028], [-0.168, 1.56, -0.443], [0.581, 1.642, 2.007]],
 "forces": [[22.1, 349.3, -138.7], [-64.8, -441.2, 127.3], [429.5, 218.5, -125.8], [-2.5, -36.4, 71.0], [-32.3, 58.9, -74.2], [11.2, -99.4, 157.9], [-19.0, -2.0, -52.7], [16.8, 35.6, 34.8], [-347.7, -146.3, 97.0], [-44.2, 32.2, -9.6], [9.6, 47.9, -128.4], [21.3, -17.1, 41.3]]}

## COc1ccc(/N=C\C=C\F)cc1

Energy above the relaxed shape: 114.6 kcal/mol

{"atoms": ["C", "O", "C", "C", "C", "C", "N", "C", "C", "C", "F", "C", "C", "H", "H", "H", "H", "H", "H", "H", "H", "H", "H"],
 "positions": [[2.983, 1.321, 2.476], [1.712, 2.008, 1.818], [0.911, 1.035, 1.441], [1.032, -0.299, 1.302], [0.162, -0.988, 0.732], [-1.119, -0.636, 0.273], [-2.122, -1.447, -0.15], [-2.121, -1.619, -1.503], [-1.343, -0.966, -2.482], [-1.625, -1.225, -3.652], [-0.814, -0.959, -4.704], [-1.267, 0.853, 0.358], [-0.365, 1.672, 1.002], [3.612, 2.332, 2.784], [3.626, 0.953, 1.509], [2.963, 0.69, 3.149], [1.923, -0.769, 1.459], [0.376, -2.038, 0.599], [-2.964, -2.15, -1.904], [-0.495, -0.272, -2.192], [-2.163, -1.921, -4.158], [-2.351, 1.167, 0.216], [-0.449, 2.685, 1.094]],
 "forces": [[77.8, 248.6, -237.7], [102.5, -50.8, 74.7], [-118.8, 85.2, -40.1], [124.9, 116.4, 67.8], [-183.7, -168.2, -105.1], [69.5, 124.7, 41.3], [-8.3, -37.9, -108.8], [-43.2, 16.2, 108.1], [77.4, 69.5, 153.7], [31.0, -30.0, -174.4], [22.1, 39.2, -2.8], [-72.5, -50.1, 15.0], [53.2, -111.8, -8.8], [-39.1, -64.2, -9.2], [-38.6, 11.6, 56.6], [-34.2, -139.6, 150.7], [55.2, -22.2, 20.8], [1.8, -7.8, 1.8], [-5.5, -15.0, 3.0], [-26.7, -23.6, -10.6], [-72.3, -47.5, 5.0], [36.9, 2.4, -7.4], [-9.3, 54.8, 6.4]]}

## C=CC(C=C)O/C=C\c1ccc(OC)cc1

Energy above the relaxed shape: 23.9 kcal/mol

{"atoms": ["C", "C", "C", "C", "C", "O", "C", "C", "C", "C", "C", "C", "O", "C", "C", "C", "H", "H", "H", "H", "H", "H", "H", "H", "H", "H", "H", "H", "H", "H", "H", "H"],
 "positions": [[0.953, 3.357, 1.554], [2.193, 3.144, 1.121], [2.694, 1.853, 0.547], [3.239, 2.052, -0.838], [4.512, 1.837, -1.164], [1.617, 0.918, 0.526], [1.999, -0.371, 0.317], [1.141, -1.374, 0.094], [-0.315, -1.347, -0.017], [-1.089, -0.175, 0.043], [-2.465, -0.225, -0.078], [-3.281, -1.437, -0.274], [-4.475, -1.384, -0.365], [-5.153, -2.609, -0.552], [-2.375, -2.618, -0.329], [-0.989, -2.553, -0.206], [0.669, 4.32, 1.952], [0.208, 2.578, 1.528], [2.932, 3.934, 1.157], [3.493, 1.463, 1.19], [2.521, 2.387, -1.577], [4.872, 1.999, -2.169], [5.228, 1.497, -0.426], [3.065, -0.555, 0.357], [1.608, -2.345, -0.015], [-0.603, 0.777, 0.179], [-3.059, 0.676, -0.033], [-4.972, -3.293, 0.28], [-4.854, -3.089, -1.485], [-6.209, -2.364, -0.592], [-2.849, -3.577, -0.475], [-0.418, -3.471, -0.26]],
 "forces": [[-0.5, 0.3, 0.4], [0.5, -0.1, -0.2], [-1.1, -0.8, -0.3], [0.8, -0.3, 0.0], [-0.3, 0.0, 1.4], [0.2, 2.3, 0.5], [1.8, -1.1, -0.2], [-2.0, -0.2, -0.2], [4.1, 1.1, 0.3], [-7.2, -11.7, -1.7], [-49.3, -22.0, -6.4], [323.6, -6.9, 25.4], [-196.0, 2.4, -15.5], [-17.3, -7.5, -1.7], [-56.1, 26.2, -1.7], [-10.2, 9.8, 0.2], [0.1, -0.1, -0.1], [-0.1, -0.2, -0.1], [0.1, 0.1, 0.0], [0.1, 0.0, -0.2], [-0.2, 0.0, -0.1], [0.2, 0.1, -0.7], [-0.4, 0.2, -0.4], [0.0, 0.0, 0.1], [0.0, 0.0, 0.0], [-1.3, 0.8, -0.1], [3.4, 7.6, 1.1], [2.1, 3.0, -0.1], [2.0, 2.7, 0.9], [0.3, -0.3, -0.3], [4.5, -5.0, -0.2], [-1.6, -0.6, -0.2]]}

## CC(C)C[C@H](CO)C(C)(C)C

Energy above the relaxed shape: 53.3 kcal/mol

{"atoms": ["C", "C", "C", "C", "C", "C", "O", "C", "C", "C", "C", "H", "H", "H", "H", "H", "H", "H", "H", "H", "H", "H", "H", "H", "H", "H", "H", "H", "H", "H", "H", "H", "H"],
 "positions": [[1.866, 1.668, -2.177], [0.531, 1.476, -1.293], [-0.102, 2.714, -0.981], [0.837, 0.602, -0.073], [-0.346, 0.035, 0.661], [-0.176, 0.2, 2.052], [-0.298, 1.608, 2.312], [-0.639, -1.468, 0.33], [-2.008, -1.907, 0.861], [0.42, -2.471, 0.899], [-0.597, -1.688, -1.199], [2.324, 0.824, -2.516], [1.608, 2.33, -2.959], [2.601, 2.171, -1.559], [-0.114, 0.824, -1.924], [0.693, 3.353, -0.258], [-0.326, 3.329, -1.845], [-1.018, 2.624, -0.299], [1.499, 1.207, 0.62], [1.574, -0.265, -0.405], [-1.128, 0.593, 0.336], [0.811, -0.111, 2.523], [-1.005, -0.19, 2.637], [-0.108, 1.783, 3.226], [-1.957, -1.808, 1.875], [-2.798, -1.216, 0.417], [-2.243, -2.914, 0.452], [0.404, -2.411, 2.055], [1.503, -2.18, 0.527], [0.191, -3.461, 0.626], [0.306, -1.508, -1.626], [-0.934, -2.797, -1.503], [-1.342, -1.185, -1.728]],
 "forces": [[-53.3, 50.9, 67.9], [50.7, -93.0, -47.8], [1.8, 90.5, 87.6], [82.4, -14.3, -10.8], [51.8, -73.0, -47.5], [11.0, 34.5, 111.3], [2.9, 17.6, -12.2], [15.2, -25.4, -29.5], [-13.2, 18.3, -91.8], [38.7, 69.0, 38.0], [-65.4, -84.1, 27.6], [16.9, -60.2, -22.9], [-1.8, 13.4, -24.9], [3.4, 6.6, 5.2], [0.9, 13.3, 3.2], [-46.6, -31.2, -43.9], [-2.9, 1.8, -0.9], [26.5, 1.3, -26.2], [-19.5, -11.0, -12.7], [-34.0, 36.6, 11.8], [-66.2, 33.5, -14.7], [-24.7, -4.9, -22.9], [2.7, -20.8, 0.3], [1.8, -0.6, 8.3], [-13.1, -7.0, 62.2], [18.6, -16.8, 17.5], [4.2, 11.6, 18.7], [5.6, -4.4, -40.3], [-48.1, -16.5, 18.4], [-5.8, -26.9, -11.4], [61.8, 11.2, -26.5], [25.5, 44.5, 23.9], [-27.8, 35.5, -15.2]]}

## C[C@H](Cc1ccccc1)O[N+](=O)[O-]

Energy above the relaxed shape: 36.3 kcal/mol

{"atoms": ["C", "C", "C", "C", "C", "C", "C", "C", "C", "O", "N", "O", "O", "H", "H", "H", "H", "H", "H", "H", "H", "H", "H", "H"],
 "positions": [[1.01, 0.967, 1.793], [1.146, 1.118, 0.328], [1.111, -0.153, -0.417], [-0.206, -0.75, -0.328], [-0.603, -1.847, 0.55], [-1.929, -2.37, 0.629], [-2.907, -1.772, -0.167], [-2.688, -0.788, -1.054], [-1.273, -0.231, -1.152], [2.417, 1.726, 0.034], [2.525, 2.499, -1.154], [3.576, 2.856, -1.327], [1.5, 2.493, -1.837], [1.949, 0.36, 2.124], [1.142, 1.957, 2.341], [0.127, 0.502, 2.18], [0.357, 1.786, 0.04], [1.764, -0.849, 0.03], [1.423, 0.0, -1.482], [0.142, -2.314, 1.148], [-2.138, -3.194, 1.238], [-3.893, -2.244, -0.104], [-3.446, -0.351, -1.752], [-1.212, 0.597, -1.76]],
 "forces": [[85.1, 11.7, 57.4], [-9.3, 28.4, -12.2], [6.5, -9.4, -33.0], [-117.6, -29.9, -20.1], [-18.3, 16.8, -25.1], [58.2, 59.9, -32.5], [-40.3, -51.1, 19.3], [83.9, 65.1, -37.0], [-57.5, -77.3, 64.1], [12.8, 11.6, 31.0], [-157.1, -89.4, 15.4], [125.5, 62.7, -30.4], [24.0, 21.0, 3.2], [-39.1, 16.8, -4.2], [-7.1, -25.1, -20.5], [-11.6, -8.3, -7.8], [-6.7, 7.2, -17.1], [30.9, -14.3, 11.5], [-8.4, -2.1, 21.4], [14.9, -5.6, 9.7], [-6.5, -20.9, 18.5], [3.1, 8.7, -1.9], [16.2, -13.7, 22.3], [18.4, 37.4, -32.0]]}

## CC(=O)[SiH2]CCN

Energy above the relaxed shape: 72.9 kcal/mol

{"atoms": ["C", "C", "O", "Si", "C", "C", "N", "H", "H", "H", "H", "H", "H", "H", "H", "H", "H", "H"],
 "positions": [[-1.766, -0.107, -2.021], [-0.787, 0.714, -1.175], [-0.88, 1.776, -0.723], [1.018, -0.16, -0.927], [1.516, 0.513, 0.917], [0.767, -0.401, 1.853], [-0.581, -0.402, 1.321], [-1.49, -0.473, -3.083], [-2.679, 0.801, -2.212], [-1.972, -1.045, -1.494], [0.959, -1.545, -1.035], [1.828, 0.442, -1.8], [1.33, 1.59, 0.846], [2.641, 0.239, 0.967], [1.235, -1.424, 2.065], [0.963, 0.033, 2.98], [-1.049, -1.008, 2.127], [-1.012, 0.389, 1.43]],
 "forces": [[-58.5, 71.9, -36.8], [81.5, -141.2, -68.0], [-39.5, 100.9, 35.3], [-65.6, 43.7, 96.3], [65.6, -59.7, -64.3], [41.2, 46.2, 66.1], [24.2, -209.1, 80.8], [8.6, 24.9, 39.9], [41.4, -75.5, 15.2], [-15.9, 12.0, 5.0], [2.2, -43.9, -4.2], [52.5, 31.3, -58.5], [-2.1, -8.4, 16.6], [-34.9, 24.9, 2.7], [-20.8, 26.0, -32.0], [-27.4, -13.5, -49.6], [7.1, 28.0, -58.5], [-59.6, 141.3, 14.1]]}